Enthalpies of isomers, calculated (isolated molecules, 298.15 K)

**C11H16S (±0.9 kJ/mol)**

isomer: ΔH relative to the lowest isomer listed (kJ/mol)
C#C[C@@H]1CCC[C@@H]2SCCC[C@@H]12: 0.0
C#C[C@@H]1CCC[C@H]2SCCC[C@@H]12: 5.1
C#C[C@@H]1CCC[C@@H]2SCCC[C@H]12: 9.9
C#C[C@@H]1CCC[C@H]2SCCC[C@H]12: 23.9

**C6H8N2O2 (±1.9 kJ/mol)**

CC(=O)Nc1coc(C)n1: 0.0
OCc1ccc(CO)nn1: 162.7
COc1ccc(CO)nn1: 171.9
COc1ccc(OC)nn1: 186.5

**C13H20N4S (±1.2 kJ/mol)**

CN(c1nccnn1)[C@@H]1CCC[C@@H]2CCS[C@H]2C1: 0.0
CN(c1nccnn1)[C@@H]1CCC[C@@H]2CCS[C@@H]2C1: 0.4
CN(c1nccnn1)[C@@H]1CCC[C@H]2CCS[C@@H]2C1: 0.8
CN(c1nccnn1)[C@@H]1CCC[C@H]2CCS[C@H]2C1: 5.1

**C10H13BrN2O (±3 kJ/mol)**

CC(=O)Nc1cc(C(C)C)cc(Br)n1: 0.0
Cc1ccc(CNC(=O)[C@@H](N)Br)cc1: 19.6
N[C@@H](Br)C(=O)NCCc1ccccc1: 20.7
CC(=O)NCC[C@@H](Br)c1ccncc1: 41.0
CN(C)CNC(=O)c1cccc(Br)c1: 87.3
COCc1[nH]c(Br)c(C(C)C)c1C#N: 156.6
Cc1nncc2c1[C@@H](CO)[C@@H](C)[C@@H]2Br: 167.2
OCCc1cnc([C@@H](Br)C2CC2)nc1: 186.2

**C12H24O2S (±3 kJ/mol)**

C[C@@H]1C[C@@H](S(C)(=O)=O)CC[C@@H]1C(C)(C)C: 0.0
CC(C)(C)[C@@H]1CCCC[C@@H](S(C)(=O)=O)C1: 17.3
CC(C)(C)[C@@H]1CCC[C@H](S(C)(=O)=O)CC1: 18.7
CS[C@@H]1CCO[C@H](COC(C)(C)C)[C@H]1C: 57.2
CC(C)C[C@@H](C)[C@@H]1CSCOCC[C@@H]1O: 71.3
CC(C)(C)CC[C@@H](CC1CC1)S(C)(=O)=O: 101.5

**C10H15N5O6S (±4 kJ/mol)**

CCc1nonc1NC(=O)[C@@H]1C[C@@H](S(N)(=O)=O)N(C(=O)O)C1: 0.0
N[C@@H]1CCC[C@@]1(OCc1cnon1)C(=O)/C(=N\O)S(N)(=O)=O: 380.4

**C15H26N2O3S (±1.3 kJ/mol)**

C=C[C@@]1(S(N)(=O)=O)CC[C@@H](N(C)[C@]23CCC[C@H]2CCO3)C1: 0.0
C=C[C@@]1(S(N)(=O)=O)CC[C@H](N(C)[C@@]23CCC[C@@H]2CCO3)C1: 4.0
C=C[C@@]1(S(N)(=O)=O)CC[C@H](N(C)[C@@]23CCC[C@H]2CCO3)C1: 78.6
C=C[C@@]1(S(N)(=O)=O)CC[C@@H](N(C)[C@]23CCC[C@@H]2CCO3)C1: 78.6

**C6H11NOS (±1.7 kJ/mol)**

CC(C)CC(=O)/N=C/S: 0.0
CCCC(=O)/N=C/SC: 1.6
C=CCC(=O)NCSC: 10.2
CC/C=N/C(=O)CSC: 20.0
O=C(CS)NCC1CC1: 30.1
C=CCC(=O)N(C)CS: 32.3
C=CCN(C)C(=O)CS: 40.4
NCCC(=O)/C=C/CS: 50.2
NCC/C=C/C(=O)CS: 56.1
CSC/C=C/C(=O)CN: 56.9
CSCC(=O)/C=C/CN: 60.2
C=C(C)C/N=C/[S@@](C)=O: 183.0